## Conformers of CS(=O)(=O)/C=C/C=C\C=C\c1ccc(Cl)cc1 (computed, gas phase, atoms numbered as in the SMILES, hydrogens last, ±0.4 kJ/mol)

conformer,shape,relative energy (kJ/mol)
1,C1-S2-C5-C6 -113°; C5-C6-C7-C8 179°; C7-C8-C9-C10 179°; C9-C10-C11-C12 174°,0.00
2,C1-S2-C5-C6 -112°; C5-C6-C7-C8 -179°; C7-C8-C9-C10 178°; C9-C10-C11-C12 -9°,0.10
3,C1-S2-C5-C6 110°; C5-C6-C7-C8 -168°; C7-C8-C9-C10 37°; C9-C10-C11-C12 -12°,13.49